Bond dissociation enthalpy by substituent (computed, isolated molecules, 298.15 K, from a machine-learned potential, ±0.4 kcal/mol)

| substituent | molecule | product | bond dissociation enthalpy (kcal/mol) |
| --- | --- | --- | --- |
| dimethylamino | CN(C)CCBr | [CH2]N(C)C + [CH2]Br | 80.9 |
| sulfooxy | O=S(=O)(O)OCCBr | [CH2]OS(=O)(=O)O + [CH2]Br | 90.8 |
| hydroxymethyl | OCCCBr | [CH2]CO + [CH2]Br | 90.8 |
| 4-cyanophenyl | N#Cc1ccc(CCBr)cc1 | [CH2]c1ccc(C#N)cc1 + [CH2]Br | 76.8 |
| isopropenyl | C=C(C)CCBr | [CH2]C(=C)C + [CH2]Br | 76.4 |
| acetyl | CC(=O)CCBr | [CH2]C(C)=O + [CH2]Br | 84.1 |
| H | CCBr (bromoethane) | [CH3] + [CH2]Br | 90.3 |
| trifluoromethyl | FC(F)(F)CCBr | [CH2]C(F)(F)F + [CH2]Br | 91.5 |